**Computed geometry (isolated molecules, Å, at the energy minimum)**

44
C16H22N2O3S
H -1.7102 -0.4309 -6.7127
C -1.9871 -1.5005 0.7329
H 1.8901 -3.2299 2.2854
H 0.6878 -1.5675 -0.5290
H -3.3139 0.6405 -4.7061
H 1.2550 3.1784 0.3977
C 0.5860 0.1746 0.7384
O -2.8642 1.0765 -1.8399
H -2.8980 0.4101 0.4201
H -1.3763 2.6070 -0.5176
C -1.9833 0.0172 0.8628
C 2.3668 -2.2546 2.1568
O -0.3646 -0.4316 -3.8448
C -0.7850 0.6287 0.1478
O 2.0846 -1.7522 0.8541
C 1.9892 0.1475 2.9369
H -2.8081 -1.9320 1.3035
N -0.3404 -0.7095 -5.2084
H 2.8732 0.3952 2.3463
N -0.8163 0.2202 -1.2721
C 0.8114 2.4080 -0.2304
H 2.0559 0.7353 3.8539
C -1.5503 0.1279 -3.5365
C 1.5576 1.0573 -0.0682
C -1.5014 -0.3121 -5.6631
H 0.0132 -0.1670 -1.6883
C -1.8127 0.5279 -2.1280
H 0.8807 2.7610 -1.2575
H -0.8827 2.5319 1.1632
H 1.0300 -1.5969 3.7193
H -1.9658 0.3103 1.9110
H -2.1193 -1.7922 -0.3081
C 0.7851 -1.3288 0.5305
H 1.7855 0.6143 -1.0395
C 0.7066 0.5803 2.2199
H 0.6480 1.6674 2.2740
C -0.6625 2.1541 0.1660
H 2.7371 -1.4990 4.1082
C 2.0060 -1.3286 3.3153
H -0.1350 0.1901 2.7916
C -2.3224 0.2342 -4.6441
S -0.5052 -2.3181 1.3925
H 2.5115 1.1676 0.4407
H 3.4431 -2.4123 2.1257

Structure: O=C(N[C@]12CCC[C@@]13CCCCO[C@H]3SCC2)c1ccno1

44
C16H22N2O3S
C 1.4050 -0.8779 -0.7795
S 0.1624 -2.1017 -1.2933
N -1.5107 -0.0517 -0.0416
H 3.3210 1.8421 0.4959
C -2.8034 -0.2488 0.2837
C 0.9378 0.1809 0.2521
H -1.2825 -0.1473 -1.0198
H 0.0037 1.6242 -1.0916
C 0.6284 1.6162 -0.2011
C -0.4035 -1.5908 1.4916
C -0.1210 2.2125 1.0222
O 1.9058 -0.3533 -1.9768
H -1.6441 1.1047 2.1859
C -0.6053 1.0163 1.8842
H 2.1748 -1.4774 -0.2913
H 3.7196 0.0830 -2.7367
C 3.1371 0.3698 -1.8620
H -0.9620 2.8202 0.6957
H 1.5216 2.1851 -0.4401
C -5.3716 -0.2439 -2.3032
N -4.3018 0.0110 -3.0131
H 1.8597 0.8774 2.1162
H -5.7361 -0.6104 -0.1033
H -1.2804 -1.7498 2.1169
C -0.4146 -0.1745 0.9420
H 0.4759 -1.7179 2.1221
C 2.1040 0.2391 1.2690
H 2.9171 1.4378 -1.9433
H -6.3206 -0.3068 -2.8080
C 3.4182 0.7698 0.6786
H 0.5375 2.8624 1.5974
O -3.2447 -0.4365 1.4091
H 0.1860 -3.5109 0.6593
H 4.1439 -0.9424 -0.4678
C 3.9574 0.1249 -0.6032
H 4.1811 0.6717 1.4535
H -0.0139 0.8943 2.7896
H 2.2776 -0.7609 1.6727
C -5.0792 -0.3981 -0.9250
H 4.9332 0.5734 -0.8045
C -3.7377 -0.2120 -0.8724
O -3.2512 0.0332 -2.1028
C -0.4038 -2.6459 0.3624
H -1.4206 -2.9909 0.1801

Structure: O=C(N[C@]12CCC[C@@]13CCCCO[C@@H]3SCC2)c1ccno1

27
C7H16BNO2
H -2.0927 -1.0148 0.7657
H 2.1947 0.0328 -0.8410
B -1.1479 0.6105 1.9288
H -0.1037 1.8573 -0.0083
H 1.7146 0.3126 0.8344
H 1.5614 -2.0365 0.0061
O -2.1311 1.5523 1.8752
H 0.5134 -1.2813 -1.9907
H -2.0364 2.2043 2.5730
H 2.3128 1.6461 -0.1537
N -0.0798 -1.5567 1.2417
H -1.5967 0.2089 -1.0941
C -0.6961 -0.1106 -0.5667
C 1.7081 0.7394 -0.1664
C -0.1761 -1.4284 -1.1601
H -1.0213 -2.0072 -1.5337
H 1.0197 2.4678 -2.1289
H -0.6395 1.9317 -2.4050
O -0.1975 0.6582 2.8983
H -0.5042 -2.2701 1.8168
C 0.2958 1.0625 -0.6467
C 0.4797 -2.1650 0.0139
C -1.1023 -0.5498 0.8546
C 0.3470 1.6121 -2.0691
H 0.3893 -0.0973 2.7465
H 0.7123 0.8569 -2.7674
H 0.2763 -3.2356 -0.0233

Structure: CC(C)[C@H]1CCN[C@H]1B(O)O

27
C7H16BNO2
H 1.3248 -0.6598 -2.4312
C 1.7827 -0.8429 -1.4559
C 1.6434 0.3878 -0.5709
H -0.3605 -2.7733 -2.0423
C 0.4280 2.3726 1.3399
H 1.4920 2.4611 1.1248
O -2.6061 -0.8916 -0.9344
H -1.8955 -0.1716 1.6760
B -1.4151 -1.5268 -1.1241
H 1.5862 -2.2500 -0.0157
C -0.1693 -1.1918 -0.2034
O -1.2752 -2.4544 -2.1046
H -0.3568 -1.5896 0.7982
C -1.5155 0.8484 1.6901
H -2.1292 1.4307 1.0012
H 1.8869 1.3188 -1.0807
H 2.8097 -1.1631 -1.6210
C 0.1816 0.3262 -0.1048
H -1.6559 1.2513 2.6935
H -3.2724 -1.2048 -1.5498
H 0.2466 2.8016 2.3254
N 1.0184 -1.8938 -0.7738
H -0.1153 2.9758 0.6094
H 0.5447 0.3355 1.9916
C -0.0490 0.9254 1.2821
H -0.4386 0.8885 -0.8112
H 2.3094 0.2898 0.2916

Structure: CC(C)[C@H]1CCN[C@@H]1B(O)O

34
C10H10N6O6S2
C 0.1530 1.0093 -1.8912
C 0.7564 -0.6048 -3.4485
O -3.9918 2.4145 -0.9489
O -2.5443 0.9883 -2.4011
N -2.2286 3.4194 -2.3234
C -0.3017 1.2905 -0.4880
S -2.7460 2.1065 -1.5425
C -1.5500 1.8433 -0.2193
O 0.3107 1.8861 -2.6990
N -0.8134 -3.1533 2.1103
H -1.3057 3.3238 -2.7312
H 0.7997 -1.6864 -3.4857
H -0.5007 -2.4413 0.2014
N 1.8225 -1.2043 0.4509
H 0.0314 -0.2199 -4.1586
C 0.4777 1.1158 0.6458
C 0.8619 -2.6043 3.7386
H 1.7329 -0.1647 -3.6281
C 1.6161 -1.9284 2.7922
C 1.1156 -1.8668 1.4979
N -1.1366 1.9726 2.0356
N -1.9382 2.1850 1.0030
C -0.0978 -2.4847 1.2085
H 1.2001 -2.6762 4.7614
O 0.3291 -0.2862 -2.1064
O 2.6466 0.7888 -0.7117
S 2.1232 0.3997 0.5537
N 0.0557 1.4327 1.8687
H 1.4811 -1.4208 -0.4791
H 2.5533 -1.4546 3.0402
O 2.7817 0.6677 1.7758
H -2.4217 4.2896 -1.8513
C -0.3350 -3.1999 3.3550
H -0.9371 -3.7371 4.0752

Structure: COC(=O)c1c(S(N)(=O)=O)nnnc1S(=O)(=O)Nc1cccnc1

27
C11H12BrNO2
O -3.1606 3.6544 -0.7098
H 0.9045 -1.5595 -1.5802
C -2.1622 1.1460 -0.8851
H -2.6752 1.5594 -1.7389
C -0.9568 -0.6465 0.2135
C 1.0266 -1.9465 -0.5693
C -2.0376 1.8984 0.2724
C -0.3219 -2.0097 0.1447
C 3.2562 -0.6470 -0.5944
H 3.3005 -0.8724 -1.6500
C -1.6177 -0.1301 -0.9027
H -0.3524 -0.2548 2.2338
H 2.2408 -1.4854 1.1804
C -1.3993 1.4153 1.4037
Br 1.6604 -3.7885 -0.8389
H -0.1709 -2.4119 1.1469
H 4.2094 -0.6407 -0.0899
H -0.9749 -2.6975 -0.3911
H 2.4216 0.9613 0.7026
N -2.6046 3.2519 0.3014
C 2.1969 0.3086 -0.1270
H -1.3321 2.0345 2.2842
O -2.4841 3.8947 1.3338
H 1.5327 0.7301 -0.8675
H -1.7096 -0.7346 -1.7957
C 2.0702 -1.1665 0.1601
C -0.8599 0.1371 1.3629

Structure: O=[N+]([O-])c1ccc(C[C@H](Br)C2CC2)cc1